Electron affinities of radicals (calculated, gas phase, 298.15 K, ±2 kJ/mol)

{"radical": "[O]C(=O)CC(O)COP(=O)(O)O", "anion": "O=C([O-])CC(O)COP(=O)(O)O", "electron_affinity_kj_per_mol": 448}
{"radical": "O=C(O)[CH]C(O)COP(=O)(O)O", "anion": "O=C(O)[CH-]C(O)COP(=O)(O)O", "electron_affinity_kj_per_mol": 289}
{"radical": "[O]P(=O)(O)OCC(O)CC(=O)O", "anion": "O=C(O)CC(O)COP(=O)([O-])O", "electron_affinity_kj_per_mol": 482}
{"radical": "C=Cc1cc(C([O])=O)n[nH]1", "anion": "C=Cc1cc(C(=O)[O-])n[nH]1", "electron_affinity_kj_per_mol": 337}
{"radical": "C=CC1=CC(C(=O)O)=N[N]1", "anion": "C=Cc1cc(C(=O)O)n[n-]1", "electron_affinity_kj_per_mol": 358}
{"radical": "C=CCCC=N[O]", "anion": "C=CCCC=N[O-]", "electron_affinity_kj_per_mol": 154}
{"radical": "[NH]c1ccc(C(N)(O)Cc2cccs2)cc1", "anion": "[NH-]c1ccc(C(N)(O)Cc2cccs2)cc1", "electron_affinity_kj_per_mol": 180}
{"radical": "[NH]C(O)(Cc1cccs1)c1ccc(N)cc1", "anion": "[NH-]C(O)(Cc1cccs1)c1ccc(N)cc1", "electron_affinity_kj_per_mol": 182}
{"radical": "Nc1ccc(C(N)([O])Cc2cccs2)cc1", "anion": "Nc1ccc(C(N)([O-])Cc2cccs2)cc1", "electron_affinity_kj_per_mol": 258}